**Conformers of C=C(C)/C=C/C=C/C=C\CF, calculated (isolated molecules, atoms numbered as in the SMILES, hydrogens last, from a machine-learned potential, ±0.4 kJ/mol)**

conformer	shape	ΔE (kJ/mol)
1	C1-C2-C4-C5 -179°; C4-C5-C6-C7 -180°; C6-C7-C8-C9 178°; C8-C9-C10-F11 130°	0.00
2	C1-C2-C4-C5 -180°; C4-C5-C6-C7 -180°; C6-C7-C8-C9 -180°; C8-C9-C10-F11 1°	3.85
3	C1-C2-C4-C5 180°; C4-C5-C6-C7 -179°; C6-C7-C8-C9 35°; C8-C9-C10-F11 144°	9.53
4	C1-C2-C4-C5 31°; C4-C5-C6-C7 -180°; C6-C7-C8-C9 -179°; C8-C9-C10-F11 -126°	13.15
5	C1-C2-C4-C5 -180°; C4-C5-C6-C7 25°; C6-C7-C8-C9 -179°; C8-C9-C10-F11 -126°	13.33